**Bonds broken and formed, computed (gas phase, 298.15 K, bond dissociation enthalpies in kJ/mol, machine-learned potential, ±2 kJ/mol)**

CC(=O)c1cnc(C#N)cn1 + N -> N#Cc1cnc(N)cn1 + CC=O
Broken: C-C in CC(=O)c1cnc(C#N)cn1 390.2, N-H in N 448.6
Formed: C-N in N#Cc1cnc(N)cn1 452.9, C-H in CC=O 372.9
ΔH = 838.8 - 825.8 = 13.0 kJ/mol

C#Cc1ccccc1Cc1ccccc1 + CCl -> C + C#Cc1ccccc1Cc1cccc(Cl)c1
Broken: H-C in C#Cc1ccccc1Cc1ccccc1 471.1, C-Cl in CCl 349.7
Formed: H-C in C 438.0, C-Cl in C#Cc1ccccc1Cc1cccc(Cl)c1 406.3
ΔH = 820.8 - 844.3 = -23.5 kJ/mol

O=C1CC(Br)CCN1O + F -> O=C1CC(F)CCN1O + Br
Broken: C-Br in O=C1CC(Br)CCN1O 294.4, F-H in F 570.3
Formed: C-F in O=C1CC(F)CCN1O 477.8, Br-H in Br 364.7
ΔH = 864.7 - 842.5 = 22.2 kJ/mol